## Electron affinities of radicals, computed (isolated molecules, 298.15 K, from a machine-learned potential, ±0.5 kcal/mol)

radical	anion	electron affinity (kcal/mol)
CC([O])(C#N)C[N+](=O)[O-]	CC([O-])(C#N)C[N+](=O)[O-]	83.8
[CH2]S(=O)(=O)C(C)(O)C#N	[CH2-]S(=O)(=O)C(C)(O)C#N	70.6
CC([O])(F)C#N	CC([O-])(F)C#N	86.8
CCC(C)([O])C#N	CCC(C)([O-])C#N	66.2